**Computed bond dissociation enthalpies of C1=NCCO1 (isolated molecules, 298.15 K, from a machine-learned potential, ±0.4 kcal/mol)**

{"bond": "C-H", "radicals_formed": "[C]1=NCCO1 + hydrogen atom, [H]", "bond_dissociation_enthalpy_kcal_per_mol": 114.2}
{"bond": "C-H", "radicals_formed": "[CH]1COC=N1 + hydrogen atom, [H]", "bond_dissociation_enthalpy_kcal_per_mol": 87.3}
{"bond": "C-H", "radicals_formed": "[CH]1CN=CO1 + hydrogen atom, [H]", "bond_dissociation_enthalpy_kcal_per_mol": 95.3}